Reaction enthalpies from bond strengths, computed (gas phase, 298.15 K, bond dissociation enthalpies in kJ/mol, ±2 kJ/mol)

CN(CC1CC1)C(=O)CCO + N → NCC1CC1 + CNC(=O)CCO: ΔH 20.1 kJ/mol
  broken: C-N in CN(CC1CC1)C(=O)CCO 370.0, N-H in N 448.6
  formed: C-N in NCC1CC1 347.3, N-H in CNC(=O)CCO 451.2

CN(CC1CC1)C(=O)CCc1ccccc1 + ClCl → CN(CC1CC1)C(=O)C(Cl)Cc1ccccc1 + Cl: ΔH -117.2 kJ/mol
  broken: C-H in CN(CC1CC1)C(=O)CCc1ccccc1 400.6, Cl-Cl in ClCl 242.0
  formed: C-Cl in CN(CC1CC1)C(=O)C(Cl)Cc1ccccc1 328.7, H-Cl in Cl 431.1

CN(CC1CC1)C(=O)CO + CCl → CO + CN(CC1CC1)C(=O)CCl: ΔH 28.9 kJ/mol
  broken: O-C in CN(CC1CC1)C(=O)CO 392.0, C-Cl in CCl 349.7
  formed: O-C in CO 384.1, C-Cl in CN(CC1CC1)C(=O)CCl 328.7

CN(CC1CC1)C(=O)CS(C)(=O)=O + N → CS(=O)(=O)CC(N)=O + CNCC1CC1: ΔH 22.1 kJ/mol
  broken: C-N in CN(CC1CC1)C(=O)CS(C)(=O)=O 400.3, N-H in N 448.6
  formed: C-N in CS(=O)(=O)CC(N)=O 432.5, N-H in CNCC1CC1 394.3

CN(CC1CCC1)C(=O)C[N+](=O)[O-] + C → CN(C)C(=O)C[N+](=O)[O-] + CC1CCC1: ΔH 21.9 kJ/mol
  broken: N-C in CN(CC1CCC1)C(=O)C[N+](=O)[O-] 380.6, C-H in C 438.0
  formed: N-C in CN(C)C(=O)C[N+](=O)[O-] 376.3, C-H in CC1CCC1 420.4

CN(CC1CCC1)C(=O)Cc1cccs1 + ClCl → Cl + CN(CC1CCC1)C(=O)Cc1sccc1Cl: ΔH -123.3 kJ/mol
  broken: H-C in CN(CC1CCC1)C(=O)Cc1cccs1 485.0, Cl-Cl in ClCl 242.0
  formed: H-Cl in Cl 431.1, C-Cl in CN(CC1CCC1)C(=O)Cc1sccc1Cl 419.2

CN(CC=O)C(=O)CC#N + ClCl → N#CCC(=O)N(CCl)CC=O + Cl: ΔH -121.0 kJ/mol
  broken: C-H in CN(CC=O)C(=O)CC#N 395.0, Cl-Cl in ClCl 242.0
  formed: C-Cl in N#CCC(=O)N(CCl)CC=O 326.9, H-Cl in Cl 431.1